**Calculated geometry (isolated molecules, Å, at the energy minimum)**

57
C18H33N3O3
H -5.898 1.874 0.513
H 4.788 -1.334 -1.390
H 5.703 -0.638 -0.064
C -0.343 -0.310 0.195
C 3.707 1.035 -0.934
C 1.083 0.180 -0.048
H 1.775 -3.927 -0.239
H 4.727 1.422 -0.923
H -6.076 0.327 2.287
O 0.096 -1.972 -2.671
C -2.747 0.436 0.492
H 1.356 -1.814 1.792
O 1.879 -0.732 -3.229
H 2.944 -2.415 1.311
H 3.046 1.019 1.779
C 1.423 -2.899 -0.189
H 4.698 -2.053 0.223
H 4.778 0.859 1.521
H 1.101 0.728 -0.995
H 3.464 0.741 -1.955
C 3.606 -0.159 0.020
N -5.148 0.621 2.010
H -1.007 1.599 0.957
H -4.250 -0.844 3.195
H 3.044 1.848 -0.642
H -4.463 -1.326 1.499
C -5.167 1.072 0.617
H 1.815 0.360 -4.921
H 1.310 0.917 0.726
O -2.801 3.741 0.154
H -5.457 0.259 -0.064
N -2.855 -0.095 1.851
H -2.553 0.617 2.507
H -4.249 2.375 2.582
N -3.607 3.022 2.145
C 1.207 -1.575 -2.421
H 0.234 0.180 -4.109
C 1.156 -0.321 -4.394
H -3.004 -0.393 -0.179
C 2.024 -1.928 -1.216
C 2.000 -2.021 0.940
H 2.992 -2.273 -1.573
H -0.653 -1.008 -0.583
H 3.857 -0.501 2.160
C -3.775 1.554 0.199
C 2.217 -0.858 -0.072
C -3.363 2.883 0.813
C -4.204 -0.492 2.166
H 0.338 -2.895 -0.222
H -0.416 -0.836 1.147
H -1.289 1.383 -0.752
H 0.916 -1.181 -5.014
C 3.826 0.331 1.455
H -3.447 3.933 2.539
H -3.776 1.735 -0.876
C -1.316 0.861 0.208
C 4.756 -1.112 -0.324
SMILES: COC(=O)[C@@H]1CC[C@@]1(CCC[C@H]1NCNC[C@H]1C(N)=O)C(C)(C)C

34
C17H16O
O 2.113 -1.714 3.600
H 2.603 4.101 -3.085
C 1.086 -1.750 2.709
H 2.095 2.939 -0.956
H -0.439 -2.600 3.974
C 1.844 -2.193 4.901
C -1.164 -2.211 1.995
C 1.377 -1.271 1.428
C -2.453 -0.265 -0.537
H -1.022 2.562 -4.767
C -1.858 1.176 -2.642
H 1.067 -1.600 5.388
C 0.397 -1.265 0.453
C -2.190 0.458 -1.593
C 1.703 3.511 -2.990
H -1.559 -2.044 -1.294
H 2.772 -2.099 5.455
C -0.188 -2.223 2.995
C -0.337 2.644 -3.933
C 1.417 2.855 -1.794
C -1.956 -1.679 -0.348
H -2.791 -2.324 -0.067
H -2.519 1.186 -3.502
C -0.893 -1.737 0.720
C -0.630 1.980 -2.740
C 0.821 3.404 -4.058
H 2.375 -0.910 1.224
H 0.039 1.596 -0.736
H 1.537 -3.241 4.881
C 0.262 2.098 -1.668
H 1.032 3.911 -4.989
H 0.632 -0.886 -0.534
H -3.015 0.175 0.281
H -2.154 -2.584 2.226
SMILES: COc1ccc(CC=C=Cc2ccccc2)cc1

16
C4H7NO4
H -2.257 0.870 0.772
H -1.688 -0.923 -0.943
C -1.378 0.930 0.146
C -0.993 -0.100 -0.821
H 0.435 -0.587 -2.303
C 1.223 -1.383 0.750
H 0.353 -1.118 1.356
H 1.080 0.446 -1.021
O -1.521 1.183 -1.205
O 0.881 -1.581 -0.611
N -0.316 1.688 0.859
H 1.976 -0.597 0.850
O 0.467 2.359 0.217
C 0.426 -0.403 -1.230
H 1.631 -2.321 1.111
O -0.318 1.536 2.073
SMILES: COC[C@@H]1O[C@@H]1[N+](=O)[O-]

16
C4H7NO4
H 1.162 0.966 1.695
O -0.599 1.225 -0.067
C -1.363 0.074 -0.221
H -0.160 0.467 -1.991
H -1.522 -0.572 0.628
O -2.649 1.130 -1.843
N -2.616 0.251 -1.003
C 1.118 -0.559 -0.495
H 1.598 -0.415 2.728
H 1.184 -1.468 -1.095
C -0.102 0.200 -0.941
O -3.510 -0.541 -0.746
O 1.057 -0.936 0.854
H 2.010 0.043 -0.698
H 2.722 0.134 1.468
C 1.669 0.002 1.727
SMILES: COC[C@@H]1O[C@H]1[N+](=O)[O-]

19
C6H11NO
H -1.968 0.634 -0.118
H -0.822 -3.269 -0.791
C 0.578 -0.355 -0.493
O -0.386 -1.359 -0.304
H 0.916 -2.941 -0.615
H -0.717 -0.178 1.931
H -0.259 1.490 2.317
C 0.127 0.892 0.273
C -1.212 1.400 -0.267
H 0.682 -0.118 -1.559
H -1.142 1.625 -1.330
H -1.512 2.305 0.258
H 0.046 -2.374 -2.058
C -0.035 -2.546 -0.981
H 0.986 0.246 2.160
C 0.030 0.595 1.771
H 1.555 -0.684 -0.120
C 1.158 1.918 0.052
N 1.972 2.721 -0.124
SMILES: COCC(C)(C)C#N

41
C12H21BN4O3
H 1.175 2.596 -2.447
C 2.938 1.141 -0.704
N -1.212 0.578 3.128
H -3.239 -0.306 -0.186
H -3.461 -2.055 1.538
C -1.267 1.502 -1.495
H -1.171 1.290 -2.566
H 0.933 0.136 -2.097
N -1.682 -1.105 1.936
C -2.505 -1.907 1.041
O 1.941 -2.128 2.420
C -2.695 -1.242 -0.319
H -0.987 3.622 -1.786
H -3.341 -1.905 -0.897
C -0.688 0.314 -0.715
H 1.122 -3.922 0.984
H 1.988 -1.329 2.955
H 3.453 -0.981 -0.940
C 0.952 2.740 -1.385
N -2.180 0.013 2.481
C -0.381 -1.201 2.257
C 1.480 1.563 -0.590
H -1.564 -1.020 -2.141
O 0.368 -3.350 1.140
H -0.701 -1.837 -0.855
H 3.273 1.229 -1.739
C -0.564 2.823 -1.175
N -0.081 -0.150 3.010
H 1.430 3.672 -1.079
H -0.760 3.085 -0.131
O 1.494 -0.736 -0.310
H 3.231 -0.491 0.745
H 3.610 1.723 -0.077
B 0.705 -2.268 1.886
H -2.335 1.593 -1.288
H -0.797 0.528 0.351
C -1.380 -1.007 -1.064
H -2.004 -2.865 0.934
H 1.238 1.712 0.468
C 2.878 -0.338 -0.273
C 0.791 0.283 -1.013
SMILES: OB(O)c1nnnn1CCC[C@@H]1CCC[C@@H]2CCO[C@@H]12